Computed positions (Å) and forces (eV/Å, ±0.009), distorted molecules. Atoms in the order of the SMILES, hydrogens last

COCC(=O)O[C@H](C)CSC

Energy above the relaxed shape: 1.468 eV

25
positions, forces
C -1.046 3.261 1.822 2.182 9.323 -3.742
O -0.816 3.191 0.408 -0.236 -0.724 -0.637
C 0.206 2.288 0.025 0.628 1.803 1.126
C -0.155 0.853 0.282 1.182 1.246 0.673
O -1.202 0.460 0.652 -2.592 -0.687 0.259
O 0.927 0.121 0.239 1.790 -1.244 -1.690
C 0.790 -1.324 0.080 0.746 0.800 1.077
C 1.901 -1.856 0.940 -1.030 -3.155 0.287
C 0.895 -1.812 -1.326 -0.902 2.519 -0.835
S -0.279 -0.952 -2.419 0.424 0.210 -0.940
C -1.842 -1.667 -1.952 0.170 0.926 2.044
H -1.786 4.181 1.864 0.979 -2.309 0.375
H -0.107 3.724 2.237 -0.668 -0.957 0.267
H -1.334 2.435 2.193 -2.170 -5.743 2.888
H 1.134 2.627 0.641 -1.030 -1.127 -1.206
H 0.394 2.392 -1.057 -0.026 0.170 0.527
H -0.198 -1.529 0.405 -0.702 -0.583 0.889
H 1.790 -2.995 0.925 0.419 1.265 -0.159
H 1.765 -1.644 1.985 0.051 0.612 0.346
H 2.891 -1.619 0.599 0.244 0.342 -0.205
H 0.753 -2.835 -1.472 -0.196 -1.755 0.327
H 1.822 -1.533 -1.751 1.174 0.179 -0.405
H -2.648 -1.323 -2.567 -0.147 0.102 -0.642
H -2.035 -1.265 -0.941 -0.270 -0.316 -0.330
H -1.800 -2.726 -1.875 -0.019 -0.898 -0.292

CCC(=O)/N=C\O

Energy above the relaxed shape: 1.025 eV

14
positions, forces
C 2.018 -0.997 -0.022 0.025 0.260 -2.197
C 1.158 0.256 0.005 1.967 1.629 1.397
C -0.315 0.100 0.000 1.940 -5.043 -0.235
O -0.738 -1.072 -0.096 -0.603 0.407 -0.035
N -1.033 1.160 0.141 -4.632 5.325 0.245
C -2.376 1.166 0.043 5.495 -4.776 -0.081
O -3.010 0.034 -0.147 -4.928 4.898 -0.105
H 1.760 -1.661 0.743 -0.347 -0.879 1.255
H 1.785 -1.515 -0.960 0.156 -0.146 0.165
H 3.114 -0.847 -0.027 -0.711 0.420 0.180
H 1.449 0.824 0.930 -0.571 -0.261 -0.589
H 1.440 0.969 -0.772 -0.054 -0.103 -0.218
H -2.915 2.012 0.132 -1.722 2.590 0.194
H -2.412 -0.624 -0.114 3.987 -4.321 0.024

N#Cc1ccc(CC(=O)S)cc1

Energy above the relaxed shape: 0.251 eV

19
positions, forces
N 3.952 -2.823 0.742 -0.022 0.013 -0.003
C 2.973 -2.240 0.529 0.021 -0.015 0.003
C 1.761 -1.519 0.265 0.024 -0.026 0.024
C 1.512 -1.027 -1.015 0.026 0.015 -0.069
C 0.338 -0.330 -1.263 0.121 -0.074 0.037
C -0.594 -0.124 -0.249 -0.388 0.335 -0.770
C -1.868 0.669 -0.597 0.341 -1.032 6.008
C -1.784 1.998 0.197 -0.103 -0.070 -0.758
O -2.049 2.146 1.360 0.061 -0.337 -0.233
S -1.211 3.313 -0.858 0.040 0.114 0.092
C -0.335 -0.618 1.030 -0.192 0.121 -0.040
C 0.836 -1.314 1.291 -0.031 0.044 -0.041
H 2.234 -1.189 -1.802 -0.007 -0.001 0.020
H 0.145 0.057 -2.256 0.018 -0.018 0.017
H -1.998 0.802 -1.582 -0.413 0.486 -3.504
H -2.722 0.133 -0.106 0.514 0.412 -0.771
H -1.193 4.223 0.123 0.014 0.031 -0.027
H -1.048 -0.446 1.823 -0.016 -0.005 0.026
H 1.039 -1.697 2.280 -0.010 0.006 -0.010

[N-]=[N+]=CCCCC1CC1

Energy above the relaxed shape: 0.400 eV

21
positions, forces
N -1.841 -2.200 1.743 -1.153 -2.362 -0.531
N -1.323 -1.237 1.993 0.118 0.623 -0.061
C -0.776 -0.124 2.208 1.564 2.178 1.460
C -0.854 1.048 1.261 -0.597 -1.458 -1.087
C 0.525 1.431 0.712 -1.493 2.708 -0.437
C 1.167 0.427 -0.153 1.435 -0.736 -0.434
C 0.443 0.149 -1.435 0.206 -2.460 0.930
C 0.797 -1.122 -2.208 -1.445 1.706 -0.850
C -0.524 -1.019 -1.454 0.307 0.936 -2.393
H -0.246 -0.025 3.170 -0.364 -0.199 -0.657
H -1.542 0.721 0.420 0.773 0.625 0.832
H -1.319 1.873 1.775 -0.120 0.408 0.084
H 1.170 1.711 1.528 0.280 -0.025 0.447
H 0.379 2.417 0.123 0.234 -1.393 0.736
H 1.304 -0.503 0.421 -0.092 0.065 -0.259
H 2.191 0.780 -0.375 -0.317 -0.142 0.001
H 0.175 0.979 -2.004 -0.413 1.238 -0.837
H 1.539 -1.726 -1.792 1.018 -0.824 0.456
H 0.764 -1.045 -3.311 0.075 -0.213 0.884
H -1.387 -0.915 -2.114 0.132 -0.074 0.406
H -0.647 -1.665 -0.644 -0.148 -0.599 1.311

COc1ccc([C@H](COC(C)=O)OC(C)=O)cc1

Energy above the relaxed shape: 2.535 eV

34
positions, forces
C 5.019 0.613 2.768 -2.745 -1.514 3.658
O 4.201 -0.588 2.567 1.558 0.112 0.458
C 3.082 -0.491 1.846 0.289 7.422 -0.666
C 2.340 -1.525 1.578 1.334 -5.062 1.511
C 1.175 -1.512 0.952 -5.345 1.454 -2.547
C 0.563 -0.298 0.517 1.636 -0.710 -0.740
C -0.727 -0.283 -0.377 5.028 5.681 0.786
C -0.375 -0.323 -1.852 3.568 1.577 1.493
O -1.471 -0.354 -2.605 -3.030 1.020 -2.204
C -2.222 -1.464 -2.611 2.588 -1.453 0.265
C -3.489 -1.270 -3.280 -2.934 -1.689 -0.590
O -1.770 -2.495 -2.144 -0.959 0.575 -0.194
O -1.356 1.046 -0.017 -1.070 -2.007 -0.702
C -2.761 0.970 0.030 4.196 -1.886 -0.642
C -3.266 2.226 0.359 -1.391 3.689 1.958
O -3.310 -0.055 -0.179 -1.462 -1.222 -0.293
C 1.384 0.848 0.707 -2.729 0.468 -1.135
C 2.548 0.856 1.358 2.255 -4.901 1.890
H 5.248 1.034 1.873 0.866 1.286 -2.435
H 4.421 1.284 3.446 0.460 -0.179 -0.971
H 5.857 0.335 3.396 0.241 -0.391 -0.500
H 2.712 -2.479 1.956 -0.063 0.058 -0.145
H 0.547 -2.391 0.768 0.699 -0.080 0.269
H -1.202 -1.073 -0.063 -3.503 -3.810 1.273
H 0.286 -1.174 -2.019 -0.060 -0.172 0.013
H 0.232 0.623 -2.168 -1.134 -1.562 0.770
H -4.174 -0.875 -2.491 0.250 -0.354 -0.689
H -3.531 -0.608 -4.135 0.547 0.387 0.163
H -3.889 -2.282 -3.678 0.643 1.593 1.042
H -4.351 2.240 0.393 0.016 -0.043 0.094
H -2.840 2.585 1.331 -0.496 -0.552 -0.633
H -2.924 2.988 -0.319 0.103 0.125 -0.543
H 0.975 1.776 0.344 0.018 0.305 -0.031
H 3.139 1.663 1.618 0.624 1.835 0.016

C=CC/C=C\[C@H](O)C1CCC1

Energy above the relaxed shape: 1.210 eV

27
positions, forces
C -0.393 -0.201 -3.050 0.017 -0.018 0.040
C 0.776 -0.806 -2.844 -0.124 0.011 0.045
C 1.100 -1.701 -1.676 2.354 1.440 -0.290
C 0.044 -1.949 -0.761 -4.339 -6.537 -6.653
C -0.412 -1.644 0.362 -0.328 2.629 5.235
C 0.345 -0.651 1.187 -0.270 0.268 0.672
O 0.720 -1.223 2.441 0.049 0.036 0.077
C -0.496 0.561 1.503 0.087 0.018 0.043
C 0.176 1.748 2.224 -0.023 0.032 0.009
C -0.661 2.696 1.337 -0.006 0.032 -0.005
C -0.857 1.523 0.351 0.006 -0.015 0.026
H -1.221 -0.319 -2.364 0.000 -0.009 0.007
H -0.543 0.433 -3.912 -0.002 -0.001 -0.006
H 1.581 -0.654 -3.553 0.005 -0.055 0.027
H 1.860 -1.214 -1.063 0.685 0.243 -0.418
H 1.569 -2.608 -2.067 -0.269 -0.080 0.217
H -0.763 -2.799 -1.326 2.087 2.185 1.356
H -1.311 -2.025 0.836 0.073 -0.136 -0.354
H 1.241 -0.312 0.654 -0.003 -0.011 -0.011
H 1.161 -2.056 2.263 0.009 -0.008 0.006
H -1.392 0.244 2.042 -0.014 -0.005 0.011
H 0.069 1.817 3.304 0.001 -0.003 -0.014
H 1.235 1.798 1.967 0.007 -0.005 0.004
H -0.187 3.601 0.963 -0.003 -0.017 0.003
H -1.599 2.962 1.822 0.001 -0.001 -0.002
H -0.081 1.514 -0.415 0.006 0.000 -0.018
H -1.827 1.405 -0.129 -0.008 0.005 -0.008

C#CC1CCC1

Energy above the relaxed shape: 1.267 eV

14
positions, forces
C -0.760 -0.827 -2.762 -0.384 -2.041 -8.864
C -0.587 -0.548 -1.663 0.965 1.636 9.178
C -0.466 -0.310 -0.158 -0.555 -1.204 -1.577
C -0.420 1.100 0.364 0.420 -0.470 0.878
C 0.654 0.537 1.394 -1.516 5.084 3.864
C 0.839 -0.623 0.640 1.327 -1.403 -6.119
H -0.703 -1.079 -3.848 -0.369 0.448 1.821
H -1.300 -0.735 0.354 -0.640 -0.994 0.033
H -1.401 1.553 0.597 0.873 -0.040 0.259
H 0.116 1.610 -0.353 0.842 1.914 -1.418
H 0.104 0.389 2.339 0.369 -0.298 -0.176
H 1.523 1.184 1.661 -0.632 -0.423 -0.382
H 1.669 -0.530 -0.148 -0.817 0.022 1.234
H 0.944 -1.556 1.045 0.121 -2.233 1.271

COc1ccc(C/C=C/P(C)C)cc1

Energy above the relaxed shape: 1.233 eV

31
positions, forces
C 0.774 0.507 -4.705 -0.024 -1.741 -3.561
O 1.335 1.328 -3.847 -2.233 2.113 7.620
C 0.393 1.304 -2.514 1.995 0.583 -1.733
C 0.821 2.105 -1.453 0.352 -0.104 -0.738
C 0.091 2.146 -0.279 -0.101 -0.022 0.105
C -1.081 1.399 -0.126 0.093 0.024 -0.015
C -1.831 1.402 1.175 -0.032 0.018 -0.009
C -1.357 0.373 2.167 0.028 -0.020 0.011
C -0.369 -0.505 1.971 -0.011 0.005 -0.008
P 0.110 -1.707 3.240 0.024 -0.011 0.001
C 1.926 -1.405 3.249 -0.021 0.016 0.028
C 0.105 -3.228 2.203 0.019 0.002 0.018
C -1.494 0.612 -1.192 0.007 0.020 0.045
C -0.772 0.555 -2.385 0.454 0.034 -0.636
H 1.524 0.639 -5.478 -0.391 -0.855 -1.183
H -0.201 0.813 -5.090 -0.162 0.069 0.037
H 0.734 -0.544 -4.413 -0.010 -0.117 0.152
H 1.726 2.684 -1.573 -0.014 0.008 0.036
H 0.437 2.765 0.539 0.008 0.000 -0.012
H -1.762 2.388 1.642 0.007 0.001 -0.012
H -2.896 1.234 0.990 0.002 0.005 -0.012
H -1.881 0.362 3.119 -0.004 0.008 -0.018
H 0.165 -0.506 1.023 0.012 -0.006 -0.006
H 2.133 -0.450 3.730 0.001 -0.006 -0.004
H 2.340 -1.393 2.240 0.005 -0.005 -0.017
H 2.417 -2.189 3.825 0.000 -0.001 -0.002
H 0.570 -4.043 2.758 -0.008 0.011 -0.006
H 0.649 -3.081 1.269 0.002 -0.001 -0.002
H -0.921 -3.511 1.978 -0.020 -0.008 -0.008
H -2.397 0.021 -1.098 0.034 0.007 -0.036
H -1.129 -0.068 -3.189 -0.013 -0.029 -0.036